Enthalpies of isomers (calculated, gas phase, 298.15 K)

C12H18N4O2S (±0.013 eV):

isomer                                        ΔH relative to the lowest isomer listed (eV)
CO[C@@H]1CC[C@@H](C(=O)Nc2ncnc(S)n2)C[C@H]1C  0.000
CO[C@@H]1CC[C@H](C(=O)Nc2ncnc(S)n2)C[C@@H]1C  0.022
CO[C@@H]1CC[C@H](C(=O)Nc2ncnc(S)n2)C[C@H]1C   0.045

C14H27NS (±0.011 eV):

isomer                                     ΔH relative to the lowest isomer listed (eV)
CC(C)(C)N1CCC[C@@H]2CCC[C@@H](S)[C@@H]2C1  0.000
CC(C)(C)N1CCC[C@@H]2CCC[C@H](S)[C@H]2C1    0.038
CC(C)(C)N1CCC[C@@H]2CCC[C@H](S)[C@@H]2C1   0.059
CC(C)(C)N1CCC[C@@H]2CCC[C@@H](S)[C@H]2C1   0.122

C12H12N8O2S (±0.014 eV):

isomer                                            ΔH relative to the lowest isomer listed (eV)
O=[N+]([O-])CS[C@@H]1NCc2cc(/C=N/c3cnncn3)cnc2N1  0.000
O=[N+]([O-])CS[C@@H]1NCc2cc(/C=N\c3cnncn3)cnc2N1  0.317

C9H17BrFO2PS (±0.011 eV):

isomer                                        ΔH relative to the lowest isomer listed (eV)
C[C@@H]1C[C@@](Br)(S(=O)(=O)CP(C)C)C[C@@H]1F  0.000
C[C@@H]1C[C@](Br)(S(=O)(=O)CP(C)C)C[C@@H]1F   0.000
C[C@@H]1C[C@](Br)(S(=O)(=O)CP(C)C)C[C@H]1F    0.019
C[C@@H]1C[C@@](Br)(S(=O)(=O)CP(C)C)C[C@H]1F   0.037

C14H16N4OS (±0.013 eV):

isomer                                      ΔH relative to the lowest isomer listed (eV)
O/N=C/[C@@H]1CCN(/C=N/c2[nH]cc3ccccc23)CS1  0.000
O/N=C\[C@@H]1CCN(/C=N/c2[nH]cc3ccccc23)CS1  0.062
O/N=C/[C@@H]1CCN(/C=N\c2[nH]cc3ccccc23)CS1  0.250
O/N=C\[C@@H]1CCN(/C=N\c2[nH]cc3ccccc23)CS1  0.289

C19H30N4O (±0.04 eV):

isomer                                                         ΔH relative to the lowest isomer listed (eV)
O=C(Nc1cn[nH]c1)N[C@@]12CCCC[C@@H]1C[C@H]1CCCCCC[C@@H]12       0.000
CC(C)[C@@H]1N[C@@H](C(=O)c2n[nH]c3c2CCCC3)C[C@@H]2NCCC[C@H]21  0.273